Calculated forces (kcal/mol/Å, ±0.2) and positions (Å), a distorted molecule. Atoms in the order of the SMILES, hydrogens last

C#CC/C=N/O

Energy above the relaxed shape: 5.4 kcal/mol

C1: force (14.6, -93.7, 61.9); at (-0.113, -1.704, 2.156)
C2: force (-17.4, 95.9, -67.2); at (-0.305, -0.734, 1.527)
C3: force (-5.6, -29.9, 30.9); at (-0.503, 0.499, 0.663)
C4: force (13.1, 13.1, -26.4); at (0.356, 0.449, -0.538)
N5: force (-6.7, -10.8, 54.0); at (-0.177, 0.639, -1.702)
O6: force (-2.2, 4.8, -55.5); at (0.766, 0.571, -2.671)
H7: force (-1.9, 23.6, -15.3); at (0.012, -2.613, 2.753)
H8: force (3.8, 3.8, -0.6); at (-0.279, 1.360, 1.287)
H9: force (1.6, -1.6, -2.6); at (-1.553, 0.579, 0.385)
H10: force (-21.9, -2.6, -2.6); at (1.463, 0.349, -0.435)
H11: force (22.7, -2.5, 23.3); at (0.216, 0.662, -3.489)